Effects of one substituent, computed (gas phase, 298.15 K, from a machine-learned potential, ±2 kJ/mol)

Bond dissociation enthalpy:

substituent      molecule            product                      bond dissociation enthalpy (kJ/mol)
acetoxy          CC(=O)OCCCCCO       CC(=O)O[CH]CCCCO + [H]       420.0
cyclopropyl      OCCCCCC1CC1         OCCCC[CH]C1CC1 + [H]         406.0
ethyl            CCCCCCCO            CC[CH]CCCCO + [H]            413.5
methylsulfonyl   CS(=O)(=O)CCCCCO    CS(=O)(=O)[CH]CCCCO + [H]    413.4
vinyl            C=CCCCCCO           C=C[CH]CCCCO + [H]           358.2
dimethylamino    CN(C)CCCCCO         CN(C)[CH]CCCCO + [H]         390.9
carboxy          O=C(O)CCCCCO        O=C(O)[CH]CCCCO + [H]        385.9
methoxy          COCCCCCO            CO[CH]CCCCO + [H]            395.2
benzyl           OCCCCCCc1ccccc1     OCCCC[CH]Cc1ccccc1 + [H]     412.9
aminomethyl      NCCCCCCO            NC[CH]CCCCO + [H]            411.2
acetamido        CC(=O)NCCCCCO       CC(=O)N[CH]CCCCO + [H]       402.1
isopropyl        CC(C)CCCCCO         CC(C)[CH]CCCCO + [H]         413.8
cyano            N#CCCCCCO           N#C[CH]CCCCO + [H]           390.1
mercapto         OCCCCCS             OCCCC[CH]S + [H]             393.6
fluoro           OCCCCCF             OCCCC[CH]F + [H]             415.7
methylthio       CSCCCCCO            CS[CH]CCCCO + [H]            388.0
chloro           OCCCCCCl            OCCCC[CH]Cl + [H]            408.4
bromo            OCCCCCBr            OCCCC[CH]Br + [H]            413.3
tert-butyl       CC(C)(C)CCCCCO      CC(C)(C)[CH]CCCCO + [H]      415.8
formyl           O=CCCCCCO           O=C[CH]CCCCO + [H]           371.1
hydroxymethyl    OCCCCCCO            OC[CH]CCCCO + [H]            410.9
acetyl           CC(=O)CCCCCO        CC(=O)[CH]CCCCO + [H]        384.3
trifluoromethyl  OCCCCCC(F)(F)F      OCCCC[CH]C(F)(F)F + [H]      426.8
carbamoyl        NC(=O)CCCCCO        NC(=O)[CH]CCCCO + [H]        394.2
methoxycarbonyl  COC(=O)CCCCCO       COC(=O)[CH]CCCCO + [H]       392.7
nitro            O=[N+]([O-])CCCCCO  O=[N+]([O-])[CH]CCCCO + [H]  404.7
ethynyl          C#CCCCCCO           C#C[CH]CCCCO + [H]           373.0
hydroxy          OCCCCCO             O[CH]CCCCO + [H]             400.3

Oxime formation with NO:

substituent     molecule                   product                         reaction enthalpy (kJ/mol)
trimethylsilyl  C[Si](C)(C)CC(=O)Cc1cccs1  C[Si](C)(C)CC(Cc1cccs1)=NO + O  -46.0
bromo           O=C(CBr)Cc1cccs1           ON=C(CBr)Cc1cccs1 + O           -51.6
carboxy         O=C(O)CC(=O)Cc1cccs1       O=C(O)CC(Cc1cccs1)=NO + O       -50.0
H               CC(=O)Cc1cccs1             CC(Cc1cccs1)=NO + O             -48.4
methoxymethyl   COCCC(=O)Cc1cccs1          COCCC(Cc1cccs1)=NO + O          -48.7
vinyl           C=CCC(=O)Cc1cccs1          C=CCC(Cc1cccs1)=NO + O          -49.1
4-aminophenyl   Nc1ccc(CC(=O)Cc2cccs2)cc1  Nc1ccc(CC(Cc2cccs2)=NO)cc1 + O  -47.3

Proton affinity:

substituent      molecule                    product                         proton affinity (kJ/mol)
H                CC(=O)c1ccn[nH]1            CC(=O)c1cc[nH+][nH]1            879.8
methoxycarbonyl  COC(=O)c1cc(C(C)=O)[nH]n1   COC(=O)c1cc(C(C)=O)[nH][nH+]1   881.4
methylsulfinyl   CC(=O)c1cc(S(C)=O)n[nH]1    CC(=O)c1cc(S(C)=O)[nH+][nH]1    875.9
tert-butyl       CC(=O)c1cc(C(C)(C)C)n[nH]1  CC(=O)c1cc(C(C)(C)C)[nH+][nH]1  912.2
acetamido        CC(=O)Nc1cc(C(C)=O)[nH]n1   CC(=O)Nc1cc(C(C)=O)[nH][nH+]1   917.4
cyano            CC(=O)c1cc(C#N)n[nH]1       CC(=O)c1cc(C#N)[nH+][nH]1       820.5
ethyl            CCc1cc(C(C)=O)[nH]n1        CCc1cc(C(C)=O)[nH][nH+]1        903.3
chloro           CC(=O)c1cc(Cl)n[nH]1        CC(=O)c1cc(Cl)[nH+][nH]1        860.1
bromo            CC(=O)c1cc(Br)n[nH]1        CC(=O)c1cc(Br)[nH+][nH]1        864.6
methyl           CC(=O)c1cc(C)n[nH]1         CC(=O)c1cc(C)[nH+][nH]1         899.3
aminomethyl      CC(=O)c1cc(CN)n[nH]1        CC(=O)c1cc(CN)[nH+][nH]1        923.4